Tautomeric equilibria (calculated, isolated molecules, 298.15 K, ±0.014 eV)

tautomer A	tautomer B	ΔH (A to B) (eV)	ΔG (A to B) (eV)
O=Cc1nn[nH]n1	O=Cc1nnn[nH]1	-0.037	-0.034
OC=C1N=NN=N1	O=Cc1nnn[nH]1	-0.944	-0.947
OC=C1CCCCN1	O=CC1CCCCN1	-0.191	-0.190